## Bond dissociation enthalpies (computed, gas phase, 298.15 K, machine-learned potential, ±2 kJ/mol)

### O=C1CCC(O)CC1C(F)(F)F

bond: radicals formed; bond dissociation enthalpy (kJ/mol)
- C-F: O=C1CCC(O)CC1[C](F)F + [F]; 529.4
- O-H: [O]C1CCC(=O)C(C(F)(F)F)C1 + [H]; 448.2
- C-H: O=C1C[CH]C(O)CC1C(F)(F)F + [H]; 423.8
- C-H: O=C1CCC(O)[CH]C1C(F)(F)F + [H]; 419.0
- C-O: O=C1CC[CH]CC1C(F)(F)F + [OH]; 403.5
- C-H: O=C1CC[C](O)CC1C(F)(F)F + [H]; 399.9
- C-H: O=C1CCC(O)C[C]1C(F)(F)F + [H]; 396.2
- C-H: O=C1[CH]CC(O)CC1C(F)(F)F + [H]; 388.4
- C-C: O=C1[CH]CC(O)CC1 + F[C](F)F; 374.7

### NS(=O)(=O)Cc1ccncc1

- C-H: NS(=O)(=O)Cc1[c]cncc1 + [H]; 476.9
- C-H: NS(=O)(=O)Cc1c[c]ncc1 + [H]; 449.7
- N-H: [NH]S(=O)(=O)Cc1ccncc1 + [H]; 446.8
- C-C: [CH2]S(N)(=O)=O + [c]1ccncc1; 439.2
- C-H: NS(=O)(=O)[CH]c1ccncc1 + [H]; 392.4
- N-S: [NH2] + O=[S](=O)Cc1ccncc1; 328.9
- C-S: N[S](=O)=O + [CH2]c1ccncc1; 265.4